Calculated positions (Å) and forces (eV/Å, ±0.009), distorted molecules. Atoms in the order of the SMILES, hydrogens last

CP(C)/C=C\[C@@H]1C[C@@H]1F

Energy above the relaxed shape: 2.842 eV

21
positions, forces
C 2.024 -0.620 -2.146 -4.748 4.313 -2.083
P 0.403 0.318 -1.529 2.979 0.430 1.763
C -0.687 -0.127 -2.775 -3.587 2.450 -3.714
C -0.114 -0.814 -0.216 -0.859 -2.600 1.632
C -0.429 -0.715 1.137 1.968 6.346 -5.505
C -0.374 0.763 1.637 0.095 -4.352 2.258
C 0.190 0.758 3.104 -4.031 8.856 -3.667
C -1.326 1.081 2.727 2.375 -4.534 0.294
F -2.271 0.085 3.046 0.713 0.907 -0.338
H 2.608 -0.585 -1.368 3.786 0.346 3.600
H 2.231 -0.086 -3.054 0.958 0.762 0.025
H 1.827 -1.526 -2.481 -1.157 -4.575 -0.930
H -0.434 0.469 -3.737 0.273 -1.024 1.323
H -0.828 -1.145 -3.088 -0.117 -0.560 0.214
H -1.720 0.426 -2.637 1.641 -1.505 0.277
H -0.222 -1.837 -0.644 0.092 0.428 0.403
H -0.799 -1.450 1.697 -1.231 -2.868 2.153
H -0.024 1.426 0.920 0.277 1.294 -0.949
H 0.503 -0.068 3.442 1.782 -6.124 2.677
H 0.715 1.686 3.396 -0.182 -0.859 -0.097
H -1.755 1.994 2.714 -1.032 2.867 0.662

OCC/C=C/C=N/CF

Energy above the relaxed shape: 8.676 eV

19
positions, forces
O -3.421 -0.288 -0.764 14.599 0.221 -11.936
C -2.902 -1.282 -0.163 10.589 4.921 4.578
C -1.337 -1.638 -0.514 -4.217 6.940 -7.048
C -0.450 -0.249 -0.511 -0.969 -6.969 1.884
C 0.663 -0.414 0.210 -1.420 10.969 -6.553
C 1.673 0.885 0.098 -3.337 -8.753 3.844
N 2.510 0.658 1.020 3.064 5.782 -1.322
C 3.371 2.104 0.917 7.444 -10.490 8.912
F 3.016 2.898 0.138 -5.067 8.406 -7.791
H -4.121 -0.140 -0.477 -17.683 4.138 6.973
H -2.829 -0.910 0.869 0.562 -0.606 0.824
H -3.272 -2.093 -0.041 -5.819 -9.928 0.107
H -1.003 -2.437 -0.076 2.040 -3.992 3.190
H -1.423 -2.014 -1.719 0.382 1.106 2.886
H -0.848 0.440 -1.176 -0.068 1.723 -0.660
H 1.011 -1.165 0.643 2.485 -6.401 3.841
H 1.178 1.613 -0.393 -0.271 3.183 -1.826
H 4.440 1.737 0.538 -1.777 0.136 1.250
H 3.513 2.481 1.983 -0.541 -0.387 -1.153

Clc1cc(C2CCC2)[nH]n1

Energy above the relaxed shape: 9.889 eV

19
positions, forces
Cl -0.415 0.048 -4.652 -0.057 0.232 2.281
C -0.802 0.174 -2.716 -4.273 0.110 -15.899
C 0.068 0.036 -1.887 7.398 -1.578 8.034
C -0.822 0.060 -0.678 10.350 -0.991 0.335
C -0.271 -0.030 0.722 -4.166 4.980 1.545
C 0.696 1.214 1.306 6.816 -14.832 -9.810
C 1.395 -0.275 2.031 -5.979 6.929 6.969
C 0.730 -1.099 1.175 -13.617 -0.500 7.868
N -1.895 0.224 -1.236 -11.176 0.817 1.226
N -2.091 0.221 -2.599 0.713 0.775 2.794
H 1.108 -0.202 -2.182 -0.767 0.371 1.113
H -1.271 0.385 1.365 2.202 -2.518 -0.745
H 0.560 1.973 1.769 -2.349 9.230 5.624
H 1.577 1.253 0.357 -2.532 0.865 2.632
H 0.716 -0.160 3.246 2.643 -0.729 -3.410
H 2.358 -0.336 2.069 5.647 -0.057 0.973
H 1.200 -1.374 0.481 6.655 -4.637 -10.107
H -0.020 -1.963 1.722 2.710 1.637 -1.732
H -2.754 0.353 -0.729 -0.217 -0.101 0.309

CC(C)(C)[C@@H](Cl)Cc1ccccc1

Energy above the relaxed shape: 7.232 eV

30
positions, forces
C -0.433 -2.806 1.044 -3.174 2.842 3.228
C 0.284 -1.587 1.400 3.149 0.858 4.983
C 1.705 -1.949 2.014 -0.322 -0.927 -0.470
C -0.328 -0.892 2.672 -0.547 4.204 -4.767
C 0.591 -0.554 0.409 -5.078 -4.410 -5.378
Cl 1.475 -1.074 -1.069 1.226 -0.846 0.005
C -0.647 -0.069 -0.282 -7.206 1.197 0.346
C -0.617 1.218 -1.254 0.797 -5.513 3.326
C -0.690 1.155 -2.585 -1.857 -8.482 -0.810
C -0.350 2.107 -3.417 -3.174 -7.595 -8.614
C -0.215 3.261 -3.071 4.607 14.554 8.312
C 0.020 3.488 -1.595 -0.963 -4.483 1.081
C -0.130 2.270 -0.633 0.385 7.651 -3.533
H 0.001 -3.262 0.336 3.150 -3.349 -5.575
H -0.442 -3.471 1.845 -0.022 -0.971 1.629
H -1.453 -2.628 0.787 -0.770 0.224 -0.277
H 2.298 -2.354 1.223 0.365 -0.996 -0.558
H 2.330 -1.078 2.243 -0.700 0.043 0.727
H 1.602 -2.715 2.835 0.284 1.067 -0.678
H -0.376 -1.396 3.525 -0.045 -2.589 3.258
H -1.289 -0.464 2.401 -0.752 -0.698 0.252
H 0.143 0.097 2.864 0.602 -0.800 0.039
H 1.046 0.218 0.707 3.891 5.605 2.902
H -1.396 -0.956 -0.816 2.528 2.293 1.569
H -1.456 0.391 0.719 2.174 -1.367 -2.894
H -1.001 -0.008 -3.034 0.916 3.586 1.184
H -0.625 1.952 -4.493 0.881 -0.285 0.774
H 0.086 4.241 -3.553 -0.908 -1.731 -0.465
H 0.265 4.346 -1.013 0.145 1.104 -0.678
H -0.164 2.495 0.396 0.420 -0.190 1.081

COC(=O)CO/C=C/C=O

Energy above the relaxed shape: 0.298 eV

18
positions, forces
C -0.770 2.937 0.872 0.045 -0.007 0.023
O 0.223 2.164 0.180 0.119 0.040 -0.006
C 0.461 0.962 0.715 -0.987 -0.219 -0.068
O -0.085 0.517 1.684 0.005 0.092 0.304
C 1.452 0.214 -0.104 4.298 2.323 1.367
O 1.685 -1.088 0.294 -0.741 -0.541 -0.172
C 0.717 -1.922 -0.108 -0.107 -0.648 0.071
C -0.365 -1.646 -0.855 0.047 -0.002 0.035
C -1.269 -2.741 -1.183 -0.040 -0.032 -0.008
O -2.274 -2.621 -1.850 0.047 0.006 0.027
H -0.833 3.875 0.335 0.003 -0.016 0.007
H -1.723 2.415 0.856 -0.001 -0.002 0.000
H -0.467 3.099 1.903 -0.003 0.011 0.006
H 1.347 0.363 -1.148 -0.474 -0.151 -1.011
H 2.498 0.741 0.141 -2.150 -0.828 -0.533
H 0.907 -2.927 0.243 -0.035 -0.014 -0.029
H -0.619 -0.663 -1.221 -0.020 -0.014 -0.006
H -0.978 -3.727 -0.776 -0.006 0.002 -0.005

O=C(O)[C@@H](O)Cc1ccncc1

Energy above the relaxed shape: 6.007 eV

21
positions, forces
O 1.993 -1.653 1.055 -1.939 3.863 0.105
C 1.292 -0.694 1.518 1.960 -7.538 2.347
O 0.446 -1.129 2.592 1.026 0.487 -1.924
C 1.448 0.710 1.265 -5.348 0.869 1.203
O 2.207 0.996 0.217 2.095 -0.238 -1.384
C -0.114 1.174 0.966 11.320 2.402 -15.639
C -0.738 0.422 -0.223 12.708 12.793 -2.765
C -1.538 -0.431 -0.191 -11.857 -12.714 3.213
C -2.064 -1.203 -1.372 -2.149 0.122 11.455
N -1.760 -0.829 -2.432 2.020 1.018 -10.586
C -0.757 0.038 -2.638 1.889 2.409 0.194
C -0.186 0.774 -1.598 -2.098 -2.381 0.492
H 0.602 -2.119 2.586 -0.160 1.653 -0.065
H 1.591 1.207 2.223 0.867 0.177 -0.016
H 2.652 0.158 -0.015 0.003 0.515 -0.128
H 0.125 2.380 0.636 -0.873 -3.260 0.668
H -0.605 1.229 1.654 -9.699 0.515 14.042
H -1.957 -0.629 0.857 0.238 -0.424 -1.580
H -2.903 -1.817 -1.155 -0.522 -0.961 -0.151
H -0.468 0.158 -3.694 -0.053 0.148 0.714
H 0.581 1.488 -1.717 0.572 0.546 -0.194